Effects of one substituent, computed (gas phase, 298.15 K, from a machine-learned potential, ±2 kJ/mol)

Addition of methanol to the carbonyl group with CO

substituent: molecule | product | reaction enthalpy (kJ/mol)
- acetoxy: CC(=O)OCC(=O)CCCO | COC(O)(CCCO)COC(C)=O | -40.4
- methylsulfonyl: CS(=O)(=O)CC(=O)CCCO | COC(O)(CCCO)CS(C)(=O)=O | -39.8
- 4-(trifluoromethyl)phenyl: O=C(CCCO)Cc1ccc(C(F)(F)F)cc1 | COC(O)(CCCO)Cc1ccc(C(F)(F)F)cc1 | -37.3
- H: CC(=O)CCCO | COC(C)(O)CCCO | -34.6
- 4-methoxyphenyl: COc1ccc(CC(=O)CCCO)cc1 | COc1ccc(CC(O)(CCCO)OC)cc1 | -32.3
- cyclobutyl: O=C(CCCO)CC1CCC1 | COC(O)(CCCO)CC1CCC1 | -31.1
- isopropenyl: C=C(C)CC(=O)CCCO | C=C(C)CC(O)(CCCO)OC | -27.9
- 4-methylphenyl: Cc1ccc(CC(=O)CCCO)cc1 | COC(O)(CCCO)Cc1ccc(C)cc1 | -25.1

Bond dissociation enthalpy

substituent: molecule | product | bond dissociation enthalpy (kJ/mol)
- H: COC(=O)NCSC | COC(=O)N[CH]SC + [H] | 385.6
- aminomethyl: CSCNC(=O)OCCN | CS[CH]NC(=O)OCCN + [H] | 386.0
- tert-butyl: CSCNC(=O)OCC(C)(C)C | CS[CH]NC(=O)OCC(C)(C)C + [H] | 386.2
- cyclopropyl: CSCNC(=O)OCC1CC1 | CS[CH]NC(=O)OCC1CC1 + [H] | 386.4
- acetoxy: CSCNC(=O)OCOC(C)=O | CS[CH]NC(=O)OCOC(C)=O + [H] | 386.6
- mercapto: CSCNC(=O)OCS | CS[CH]NC(=O)OCS + [H] | 387.4
- trifluoromethyl: CSCNC(=O)OCC(F)(F)F | CS[CH]NC(=O)OCC(F)(F)F + [H] | 388.3
- cyano: CSCNC(=O)OCC#N | CS[CH]NC(=O)OCC#N + [H] | 388.6
- dimethylamino: CSCNC(=O)OCN(C)C | CS[CH]NC(=O)OCN(C)C + [H] | 389.3
- methylsulfonyl: CSCNC(=O)OCS(C)(=O)=O | CS[CH]NC(=O)OCS(C)(=O)=O + [H] | 390.8
- carbamoyl: CSCNC(=O)OCC(N)=O | CS[CH]NC(=O)OCC(N)=O + [H] | 391.9
- nitro: CSCNC(=O)OC[N+](=O)[O-] | CS[CH]NC(=O)OC[N+](=O)[O-] + [H] | 392.1

- 4-aminophenyl: CCNC(=O)Nc1ccc(N)cc1 | CCN[C]=O + [NH]c1ccc(N)cc1 | 324.4
- cyclopropyl: CCNC(=O)NC1CC1 | CCN[C]=O + [NH]C1CC1 | 374.7
- oxiranyl: CCNC(=O)NC1CO1 | CCN[C]=O + [NH]C1CO1 | 381.5
- ethyl: CCNC(=O)NCC | CC[NH] + CCN[C]=O | 389.7
- allyl: C=CCNC(=O)NCC | C=CC[NH] + CCN[C]=O | 393.1
- fluoromethyl: CCNC(=O)NCF | CCN[C]=O + [NH]CF | 393.5
- 2-hydroxyethyl: CCNC(=O)NCCO | CCN[C]=O + [NH]CCO | 394.2
- isopropyl: CCNC(=O)NC(C)C | CCN[C]=O + CC(C)[NH] | 394.7
- 2-oxopropyl: CCNC(=O)NCC(C)=O | CCN[C]=O + CC(=O)C[NH] | 395.9
- methoxymethyl: CCNC(=O)NCOC | CCN[C]=O + COC[NH] | 400.0
- formyl: CCNC(=O)NC=O | CCN[C]=O + [NH]C=O | 440.8
- carboxy: CCNC(=O)NC(=O)O | CCN[C]=O + [NH]C(=O)O | 440.9